Enthalpies of homolysis of N=C=NCc1ccc(N)cc1 (computed, isolated molecules, 298.15 K, ±2 kJ/mol)

bond: radicals formed | enthalpy of homolysis (kJ/mol)
- C-N: [N]=C=N + [CH2]c1ccc(N)cc1 | 258.1
- C-H: N=C=N[CH]c1ccc(N)cc1 + [H] (hydrogen atom) | 337.9
- N-H: [N]=C=NCc1ccc(N)cc1 + [H] (hydrogen atom) | 370.7
- N-H: [NH]c1ccc(CN=C=N)cc1 + [H] (hydrogen atom) | 381.8
- C-C: [CH2]N=C=N + Nc1cc[c]cc1 | 404.7
- C-N: N=C=NCc1cc[c]cc1 + [NH2] (amino radical) | 437.3
- C-H: N=C=NCc1[c]cc(N)cc1 + [H] (hydrogen atom) | 471.3
- C-H: N=C=NCc1c[c]c(N)cc1 + [H] (hydrogen atom) | 473.9